Effects of one substituent (computed, isolated molecules, 298.15 K, ±2 kJ/mol):

**Bond dissociation enthalpy**

substituent: molecule | product | bond dissociation enthalpy (kJ/mol)
phenyl: CCCNC(=O)NCc1ccccc1 | CC[CH]NC(=O)NCc1ccccc1 + [H] | 390.0
acetamido: CCCNC(=O)NCNC(C)=O | CC[CH]NC(=O)NCNC(C)=O + [H] | 393.0
methoxycarbonyl: CCCNC(=O)NCC(=O)OC | CC[CH]NC(=O)NCC(=O)OC + [H] | 392.8
aminomethyl: CCCNC(=O)NCCN | CC[CH]NC(=O)NCCN + [H] | 392.9
dimethylamino: CCCNC(=O)NCN(C)C | CC[CH]NC(=O)NCN(C)C + [H] | 390.9
methylthio: CCCNC(=O)NCSC | CC[CH]NC(=O)NCSC + [H] | 390.7
bromo: CCCNC(=O)NCBr | CC[CH]NC(=O)NCBr + [H] | 395.1
trifluoromethyl: CCCNC(=O)NCC(F)(F)F | CC[CH]NC(=O)NCC(F)(F)F + [H] | 392.5

acetyl: CC(=O)C(Br)Cc1ccccc1 | CC(=O)[C](Br)Cc1ccccc1 + [H] | 371.2
carboxy: O=C(O)C(Br)Cc1ccccc1 | O=C(O)[C](Br)Cc1ccccc1 + [H] | 381.0
4-methoxyphenyl: COc1ccc(C(Br)Cc2ccccc2)cc1 | COc1ccc([C](Br)Cc2ccccc2)cc1 + [H] | 371.8
2-furyl: BrC(Cc1ccccc1)c1ccco1 | Br[C](Cc1ccccc1)c1ccco1 + [H] | 357.3
hydroxymethyl: OCC(Br)Cc1ccccc1 | OC[C](Br)Cc1ccccc1 + [H] | 414.9
H: BrCCc1ccccc1 | Br[CH]Cc1ccccc1 + [H] | 415.2
bromo: BrC(Br)Cc1ccccc1 | Br[C](Br)Cc1ccccc1 + [H] | 401.8
ethyl: CCC(Br)Cc1ccccc1 | CC[C](Br)Cc1ccccc1 + [H] | 408.2

**Deprotonation enthalpy**

substituent: molecule | product | deprotonation enthalpy (kJ/mol)
fluoromethyl: NCNC(=O)NCF | NCNC(=O)[N-]CF | 1468.2
carboxymethyl: NCNC(=O)NCC(=O)O | NCNC(=O)[N-]CC(=O)O | 1412.0
cyanomethyl: N#CCNC(=O)NCN | N#CC[N-]C(=O)NCN | 1433.7
hydroxymethyl: NCNC(=O)NCO | NCNC(=O)[N-]CO | 1472.4
methylsulfonyl: CS(=O)(=O)NC(=O)NCN | CS(=O)(=O)[N-]C(=O)NCN | 1380.3
4-aminophenyl: NCNC(=O)Nc1ccc(N)cc1 | NCNC(=O)[N-]c1ccc(N)cc1 | 1455.9
H: NCNC(N)=O | [NH-]C(=O)NCN | 1499.5
dihydroxyboryl: NCNC(=O)NB(O)O | NCNC(=O)[N-]B(O)O | 1467.5